Relaxed molecules, calculated positions (bohr). Atoms in the order of the SMILES, hydrogens last

{"atoms": ["C", "C", "C", "O", "C", "O", "C", "Cl", "H", "H", "H", "H", "H", "H", "H", "H", "H"],
 "positions": [[1.308, -2.649, 2.868], [-0.159, -1.737, 0.597], [-2.977, -1.61, 1.064], [0.786, 0.782, 0.059], [0.47, 1.61, -2.315], [-0.491, 0.437, -3.996], [1.534, 4.261, -2.479], [1.315, 5.536, -5.545], [0.728, -4.566, 3.343], [0.941, -1.438, 4.492], [3.328, -2.649, 2.487], [0.233, -2.903, -1.052], [-3.965, -0.913, -0.596], [-3.37, -0.371, 2.661], [-3.692, -3.49, 1.507], [3.507, 4.228, -1.914], [0.504, 5.472, -1.182]]}

Bonds of each atom but hydrogen, with their lengths:
C1: C2 2.853, H9 2.058, H10 2.059, H11 2.056
C2: C1 2.853, C3 2.859, O4 2.744, H12 2.057
C3: C2 2.859, H13 2.054, H14 2.059, H15 2.060
O4: C2 2.744, C5 2.534
C5: O4 2.534, O6 2.264, C7 2.861
O6: C5 2.264
C7: C5 2.861, Cl8 3.328, H16 2.053, H17 2.052
Cl8: C7 3.328

Double bond: C5=O6

SMILES: CC(C)OC(=O)CCl


{"atoms": ["C", "S", "O", "C", "C", "C", "O", "C", "C", "C", "C", "C", "C", "H", "H", "H", "H", "H", "H", "H", "H", "H", "H"],
 "positions": [[-5.572, -0.531, 0.51], [-5.126, 2.831, 0.236], [-3.969, 3.306, -2.262], [-2.662, 2.987, 2.577], [-0.404, 3.709, 1.915], [1.692, 4.568, 0.903], [3.629, 3.158, -0.039], [3.158, 0.61, -0.447], [4.718, -1.119, 0.748], [4.381, -3.684, 0.276], [2.501, -4.491, -1.371], [0.956, -2.721, -2.556], [1.27, -0.151, -2.105], [-3.798, -1.467, 0.061], [-6.184, -0.977, 2.424], [-7.036, -1.042, -0.836], [-3.232, 2.523, 4.488], [2.11, 6.565, 0.836], [6.169, -0.448, 2.019], [5.592, -5.048, 1.198], [2.247, -6.484, -1.736], [-0.498, -3.334, -3.855], [0.055, 1.235, -2.989]]}

Bonds of each atom but hydrogen, with their lengths:
C1: S2 3.403, H14 2.055, H15 2.058, H16 2.053
S2: C1 3.403, O3 2.794, C4 3.402
O3: S2 2.794
C4: S2 3.402, C5 2.461, H17 2.047
C5: C4 2.461, C6 2.481
C6: C5 2.481, O7 2.574, H18 2.041
O7: C6 2.574, C8 2.623
C8: O7 2.623, C9 2.617, C13 2.625
C9: C8 2.617, C10 2.630, H19 2.042
C10: C9 2.630, C11 2.626, H20 2.044
C11: C10 2.626, C12 2.631, H21 2.042
C12: C11 2.631, C13 2.628, H22 2.044
C13: C8 2.625, C12 2.628, H23 2.044

Double bonds: S2=O3, C4=C5, C5=C6
Aromatic bonds: C8:C9, C8:C13, C9:C10, C10:C11, C11:C12, C12:C13

SMILES: C[S@](=O)C=C=COc1ccccc1